**Calculated proton affinities (isolated molecules, 298.15 K, ±0.02 eV)**

OC1CCCC(Br)N1:

{"ion_formed": "OC1CCCC(Br)[NH2+]1", "atom": "N", "proton_affinity_ev": 9.210}

C#Cc1cncc(O)n1:

{"ion_formed": "C#Cc1c[nH+]cc(O)n1", "atom": "N", "proton_affinity_ev": 9.134}
{"ion_formed": "C#Cc1cncc(O)[nH+]1", "atom": "N", "proton_affinity_ev": 9.004}
{"ion_formed": "C#Cc1cncc([OH2+])n1", "atom": "O", "proton_affinity_ev": 7.263}

C=CCC(N)=NO:

{"ion_formed": "C=CCC(N)=[NH+]O", "atom": "N", "proton_affinity_ev": 9.626}
{"ion_formed": "C=CCC(N)=N[OH2+]", "atom": "O", "proton_affinity_ev": 8.194}